**Computed electron affinities of radicals (gas phase, 298.15 K, ±3 kJ/mol)**

radical: anion, electron affinity (kJ/mol)
[CH2]C(=O)Nc1cc(CC)cc(C2CC2)c1: [CH2-]C(=O)Nc1cc(CC)cc(C2CC2)c1, 184
[CH2]C(=O)Oc1cc(CC)cc(C(=O)OC)c1: [CH2-]C(=O)Oc1cc(CC)cc(C(=O)OC)c1, 225
CCc1cc([O])cc(F)c1: CCc1cc([O-])cc(F)c1, 243
CCc1cc([N]C(C)=O)cc(C2CC2)c1: CCc1cc([N-]C(C)=O)cc(C2CC2)c1, 255
[CH2]S(=O)(=O)c1cc(CC)cc(S(C)(=O)=O)c1: [CH2-]S(=O)(=O)c1cc(CC)cc(S(C)(=O)=O)c1, 262